Computed bond dissociation enthalpies (gas phase, 298.15 K, from a machine-learned potential, ±0.5 kcal/mol):

**Cc1ccc(C(=O)CS(C)=O)cc1**

| bond | radicals formed | bond dissociation enthalpy (kcal/mol) |
| --- | --- | --- |
| C-S | [CH2]C(=O)c1ccc(C)cc1 + C[S]=O | 48.2 |
| C-S | Cc1ccc(C(=O)C[S]=O)cc1 + methyl radical, [CH3] | 55.4 |
| C-C | Cc1ccc([C]=O)cc1 + [CH2]S(C)=O | 83.4 |
| C-H | [CH2]c1ccc(C(=O)CS(C)=O)cc1 + hydrogen atom, [H] | 88.7 |
| C-H | Cc1ccc(C(=O)[CH]S(C)=O)cc1 + hydrogen atom, [H] | 93.9 |
| C-C | Cc1cc[c]cc1 + CS(=O)C[C]=O | 100.5 |
| C-H | [CH2]S(=O)CC(=O)c1ccc(C)cc1 + hydrogen atom, [H] | 101.8 |
| C-C | methyl radical, [CH3] + CS(=O)CC(=O)c1cc[c]cc1 | 103.8 |
| C-H | Cc1c[c]c(C(=O)CS(C)=O)cc1 + hydrogen atom, [H] | 112.5 |
| C-H | Cc1[c]cc(C(=O)CS(C)=O)cc1 + hydrogen atom, [H] | 112.6 |

**CP(C)C(O)C=CC(=O)S**

| bond | radicals formed | bond dissociation enthalpy (kcal/mol) |
| --- | --- | --- |
| C-P | C[P]C + O=C(S)C=C[CH]O | 42.4 |
| C-H | CP(C)[C](O)C=CC(=O)S + hydrogen atom, [H] | 68.5 |
| C-S | CP(C)C(O)C=C[C]=O + sulfanyl radical, [SH] | 74.4 |
| C-O | CP(C)[CH]C=CC(=O)S + hydroxyl radical, [OH] | 74.5 |
| C-P | methyl radical, [CH3] + C[P]C(O)C=CC(=O)S | 75.0 |
| S-H | CP(C)C(O)C=CC(=O)[S] + hydrogen atom, [H] | 88.6 |
| C-C | [CH]=CC(O)P(C)C + O=[C]S | 94.3 |
| C-C | CP(C)[CH]O + [CH]=CC(=O)S | 95.5 |
| O-H | CP(C)C([O])C=CC(=O)S + hydrogen atom, [H] | 95.6 |
| C-H | [CH2]P(C)C(O)C=CC(=O)S + hydrogen atom, [H] | 97.1 |
| C-H | CP(C)C(O)[C]=CC(=O)S + hydrogen atom, [H] | 106.0 |
| C-H | CP(C)C(O)C=[C]C(=O)S + hydrogen atom, [H] | 109.4 |

**O=C1CC(Cl)CN1[N+](=O)[O-]**

| bond | radicals formed | bond dissociation enthalpy (kcal/mol) |
| --- | --- | --- |
| N-N | O=C1CC(Cl)C[N]1 + O=[N+][O-] | 45.5 |
| C-Cl | O=C1C[CH]CN1[N+](=O)[O-] + chlorine atom, [Cl] | 81.5 |
| C-H | O=C1CC(Cl)[CH]N1[N+](=O)[O-] + hydrogen atom, [H] | 94.0 |
| C-H | O=C1[CH]C(Cl)CN1[N+](=O)[O-] + hydrogen atom, [H] | 95.5 |
| C-H | O=C1C[C](Cl)CN1[N+](=O)[O-] + hydrogen atom, [H] | 96.6 |

**[N-]=[N+]=CO**

| bond | radicals formed | bond dissociation enthalpy (kcal/mol) |
| --- | --- | --- |
| O-H | [N-]=[N+]=C[O] + hydrogen atom, [H] | 55.2 |
| C-H | [N-]=[N+]=[C]O + hydrogen atom, [H] | 84.5 |
| C-O | [CH]=[N+]=[N-] + hydroxyl radical, [OH] | 84.5 |

**CN(C)c1cocc1-c1ccccc1**

| bond | radicals formed | bond dissociation enthalpy (kcal/mol) |
| --- | --- | --- |
| C-N | methyl radical, [CH3] + C[N]c1cocc1-c1ccccc1 | 68.8 |
| C-H | [CH2]N(C)c1cocc1-c1ccccc1 + hydrogen atom, [H] | 92.6 |
| C-N | C[N]C + [c]1cocc1-c1ccccc1 | 100.3 |
| C-H | CN(C)c1cocc1-c1c[c]ccc1 + hydrogen atom, [H] | 112.4 |
| C-H | CN(C)c1cocc1-c1[c]cccc1 + hydrogen atom, [H] | 112.7 |
| C-H | CN(C)c1cocc1-c1cc[c]cc1 + hydrogen atom, [H] | 112.8 |
| C-H | CN(C)c1[c]occ1-c1ccccc1 + hydrogen atom, [H] | 119.0 |
| C-H | CN(C)c1co[c]c1-c1ccccc1 + hydrogen atom, [H] | 119.2 |
| C-C | CN(C)c1[c]coc1 + phenyl radical, [c]1ccccc1 | 124.7 |

**CC1CCC(=O)C(C#N)C1**

| bond | radicals formed | bond dissociation enthalpy (kcal/mol) |
| --- | --- | --- |
| C-H | CC1CCC(=O)[C](C#N)C1 + hydrogen atom, [H] | 87.0 |
| C-C | methyl radical, [CH3] + N#CC1C[CH]CCC1=O | 90.1 |
| C-H | CC1C[CH]C(=O)C(C#N)C1 + hydrogen atom, [H] | 91.9 |
| C-H | C[C]1CCC(=O)C(C#N)C1 + hydrogen atom, [H] | 97.9 |
| C-H | CC1[CH]CC(=O)C(C#N)C1 + hydrogen atom, [H] | 99.3 |
| C-H | CC1[CH]C(C#N)C(=O)CC1 + hydrogen atom, [H] | 100.4 |
| C-H | [CH2]C1CCC(=O)C(C#N)C1 + hydrogen atom, [H] | 102.2 |
| C-C | CC1C[CH]C(=O)CC1 + [C]#N | 109.7 |